## Computed reaction thermochemistry (isolated molecules, 298.15 K, from a machine-learned potential, ±0.6 kcal/mol)

reaction                                           reaction enthalpy (kcal/mol)
C=C(C)CNOC(C)=O + [H][H] → CC(=O)ONCC(C)C          -28.3
C=C(C)CNOC(C)=O + BrBr → CC(=O)ONCC(C)(Br)CBr      -27.8
C=C(C)CNOC(C)=O + ClCl → C=C(C)C(Cl)NOC(C)=O + Cl  -30.8
C=C(C)CNOC(C)=O + Cl → CC(=O)ONCC(C)CCl            -12.4
C=C(C)CNOC(C)=O + ClCl → C=C(C)CNOC(=O)CCl + Cl    -21.4
C=C(C)CNOC(C)=O + Br → CC(=O)ONCC(C)(C)Br          -17.2
C=C(C)CNOC(C)=O + Cl → CC(=O)ONCC(C)(C)Cl          -16.7
C=C(C)CNOC(C)=O + C=CC=C → CC(=O)ONCC1(C)CC=CCC1   -38.3
C=CCCNOC(C)=O + Br → CC(=O)ONCCCCBr                -17.2
C=CCCNOC(C)=O + Cl → CC(=O)ONCCC(C)Cl              -17.5
C=CCCNOC(C)=O + BrBr → CC(=O)ONCCC(Br)CBr          -27.6
C=CCCNOC(C)=O + ClCl → C=CCCNOC(=O)CCl + Cl        -22.1
C=CCCNOC(C)=O + [H][H] → CCCCNOC(C)=O              -29.7
C=CCCNOC(C)=O + C=CC=C → CC(=O)ONCCC1CC=CCC1       -39.2
C=CCCNOC(C)=O + Cl → CC(=O)ONCCCCCl                -15.0
C=CCCNOC(C)=O + ClCl → C=CCC(Cl)NOC(C)=O + Cl      -32.9
C=CCNOC(C)=O + C=CC=C → CC(=O)ONCC1CC=CCC1         -39.5
C=CCNOC(C)=O + C → C=CCNOC=O + CC                  10.5
C=CCNOC(C)=O + BrBr → CC(=O)ONCC(Br)CBr            -28.7
C=CCNOC(C)=O + O → CC(=O)ONCC(C)O                  -14.6
C=CCNOC(C)=O + ClCl → C=CC(Cl)NOC(C)=O + Cl        -31.5
C=CCNOC(C)=O + Br → CC(=O)ONCC(C)Br                -19.1
C=CCNOC(C)=O + [H][H] → CCCNOC(C)=O                -30.3
C=CCNOC(C)=O + Br → CC(=O)ONCCCBr                  -18.1